**Conformers (calculated, gas phase, atoms numbered as in the SMILES, hydrogens last, ±0.1 kcal/mol)**

CC[C@@]12CCCCC[C@@H]1CCCOC2:

conformer: shape | energy above the lowest (kcal/mol)
1: C1-C2-C3-C4 69° | 0.00
2: C1-C2-C3-C4 166° | 1.32
3: C1-C2-C3-C4 -57° | 1.51
4: C1-C2-C3-C4 -175° | 2.81
5: C1-C2-C3-C4 -169° | 3.01

CC[C@@]12CCCCC[C@H]1CCCOC2:

1: C1-C2-C3-C4 59° | 0.00
2: C1-C2-C3-C4 59° | 0.25
3: C1-C2-C3-C4 177° | 0.94
4: C1-C2-C3-C4 72° | 1.12
5: C1-C2-C3-C4 55° | 2.07

CC[C@@]12CCCCCC[C@@H]1[C@@H](C#N)[C@@H](CN)C2:

1: C1-C2-C3-C4 52°; C11-C14-C15-N16 -63°; C14-C15-N16-H40 -160° | 0.00
2: C1-C2-C3-C4 54°; C11-C14-C15-N16 59°; C14-C15-N16-H40 152° | 1.02
3: C1-C2-C3-C4 54°; C11-C14-C15-N16 60°; C14-C15-N16-H40 -68° | 2.39
4: C1-C2-C3-C4 50°; C11-C14-C15-N16 -176°; C14-C15-N16-H40 -60° | 2.62
5: C1-C2-C3-C4 51°; C11-C14-C15-N16 -175°; C14-C15-N16-H40 172° | 2.70

CC[C@@]12CCCCCC[C@@H]1[C@@H](C#N)[C@H](CN)C2:

1: C1-C2-C3-C4 68°; C11-C14-C15-N16 -60°; C14-C15-N16-H40 -81° | 0.00
2: C1-C2-C3-C4 52°; C11-C14-C15-N16 -59°; C14-C15-N16-H40 158° | 0.81
3: C1-C2-C3-C4 48°; C11-C14-C15-N16 -180°; C14-C15-N16-H40 174° | 0.84
4: C1-C2-C3-C4 67°; C11-C14-C15-N16 63°; C14-C15-N16-H40 57° | 0.84
5: C1-C2-C3-C4 -66°; C11-C14-C15-N16 -52°; C14-C15-N16-H40 89° | 0.95

CC[C@@]12CCCCCC[C@H]1[C@@H](C#N)[C@@H](CN)C2:

1: C1-C2-C3-C4 58°; C11-C14-C15-N16 -61°; C14-C15-N16-H40 168° | 0.00
2: C1-C2-C3-C4 58°; C11-C14-C15-N16 -59°; C14-C15-N16-H40 -165° | 0.01
3: C1-C2-C3-C4 58°; C11-C14-C15-N16 -60°; C14-C15-N16-H40 -52° | 0.72
4: C1-C2-C3-C4 58°; C11-C14-C15-N16 -61°; C14-C15-N16-H40 67° | 0.81
5: C1-C2-C3-C4 54°; C11-C14-C15-N16 -61°; C14-C15-N16-H40 168° | 0.85

CC[C@@]12CCCCO[C@@H]1CCN[C@@H]2N(C)C:

1: C1-C2-C3-C4 -171°; N12-C13-N14-C15 96°; C2 on C3 equatorial; C4 on C3 axial; O8 on C9 equatorial; N14 on C13 equatorial | 0.00
2: C1-C2-C3-C4 39°; N12-C13-N14-C15 -34°; C2 on C3 equatorial; C4 on C3 axial; O8 on C9 equatorial; N14 on C13 equatorial | 0.69
3: C1-C2-C3-C4 -173°; N12-C13-N14-C15 148°; C2 on C3 equatorial; C4 on C3 axial; O8 on C9 equatorial; N14 on C13 equatorial | 1.60
4: C1-C2-C3-C4 35°; N12-C13-N14-C15 -66°; C2 on C3 equatorial; C4 on C3 axial; O8 on C9 equatorial; N14 on C13 equatorial | 2.71